Computed positions (Å), a relaxed molecule. Atoms in the order of the SMILES, hydrogens last

atom x y z
C1 0.589 -0.666 -2.537
O2 0.581 -0.038 -1.271
C3 0.820 -0.964 -0.241
C4 0.721 -0.288 1.107
N5 1.497 0.945 1.263
C6 0.421 1.759 1.476
O7 0.295 2.947 1.607
C8 -0.541 0.557 1.456
C9 -1.687 0.693 0.464
C10 -2.324 -0.596 0.199
N11 -2.779 -1.639 -0.008
H12 1.554 -1.141 -2.731
H13 0.413 0.105 -3.281
H14 -0.199 -1.422 -2.602
H15 0.096 -1.785 -0.280
H16 1.822 -1.400 -0.352
H17 0.952 -1.032 1.872
H18 2.448 1.171 1.024
H19 -0.922 0.322 2.448
H20 -1.328 1.094 -0.481
H21 -2.429 1.380 0.869

Bonds of each atom but hydrogen, with their lengths:
C1: O2 1.413, H12 1.093, H13 1.086, H14 1.094
O2: C1 1.413, C3 1.406
C3: O2 1.406, C4 1.511, H15 1.095, H16 1.098
C4: C3 1.511, N5 1.465, C8 1.558, H17 1.092
N5: C4 1.465, C6 1.366, H18 1.006
C6: N5 1.366, O7 1.202, C8 1.540
O7: C6 1.202
C8: C4 1.558, C6 1.540, C9 1.522, H19 1.088
C9: C8 1.522, C10 1.462, H20 1.088, H21 1.089
C10: C9 1.462, N11 1.157
N11: C10 1.157

Double bond: C6=O7
Triple bond: C10#N11

SMILES: COC[C@H]1NC(=O)[C@H]1CC#N